# Proton affinities of COc1nnoc1F (computed, isolated molecules, 298.15 K, machine-learned potential, ±1.9 kJ/mol)

ion formed,atom,proton affinity (kJ/mol)
COc1[nH+]noc1F,N,793
COc1n[nH+]oc1F,N,776
C[OH+]c1nnoc1F,O,695